Bond lengths and angles (computed, isolated molecules, atoms numbered as in the SMILES, hydrogens last):

COC[Si@@](C)(c1nnsc1C)[C@H](S)OC

bond,length (Å)
C1-O2,1.410
O2-C3,1.421
C3-Si4,1.875
Si4-C5,1.857
Si4-C6,1.872
C6:N7,1.378
N7:N8,1.287
N8:S9,1.681
S9:C10,1.692
C10-C11,1.496
Si4-C12,1.893
C12-S13,1.823
C12-O14,1.412
O14-C15,1.417
C10:C6,1.381
C1-H16,1.087
C1-H17,1.094
C1-H18,1.093
C3-H19,1.096
C3-H20,1.099
C5-H21,1.091
C5-H22,1.090
C5-H23,1.089
C11-H24,1.087
C11-H25,1.089
C11-H26,1.090
C12-H27,1.099
S13-H28,1.341
C15-H29,1.091
C15-H30,1.094
C15-H31,1.086

angle,value (degrees)
C1-O2-C3,111.5
O2-C3-Si4,106.7
C3-Si4-C5,111.0
C3-Si4-C6,108.1
C3-Si4-C12,109.4
C5-Si4-C6,112.0
C5-Si4-C12,109.9
C6-Si4-C12,106.4
Si4-C6-N7,118.2
Si4-C6-C10,128.8
N7-C6-C10,112.9
C6-N7-N8,115.1
N7-N8-S9,110.7
N8-S9-C10,93.8

COC(=O)[C@@H]1C[C@H]1Cl

bond,length (Å)
C1-O2,1.433
O2-C3,1.339
C3=O4,1.207
C3-C5,1.479
C5-C6,1.517
C6-C7,1.480
C7-Cl8,1.748
C7-C5,1.504
C1-H9,1.083
C1-H10,1.086
C1-H11,1.087
C5-H12,1.078
C6-H13,1.079
C6-H14,1.078
C7-H15,1.078

angle,value (degrees)
C1-O2-C3,114.3
O2-C3-O4,123.9
O2-C3-C5,111.7
O4-C3-C5,124.4
C3-C5-C6,117.0
C3-C5-C7,115.8
C6-C5-C7,58.7
C5-C6-C7,60.3
C6-C7-Cl8,119.4
C6-C7-C5,61.1
Cl8-C7-C5,118.0

CC(=O)[C@@]1(C[C@@H](S)n2ccnn2)CCON1

bond,length (Å)
C1-C2,1.501
C2=O3,1.213
C2-C4,1.538
C4-C5,1.532
C5-C6,1.525
C6-S7,1.819
C6-N8,1.451
N8:C9,1.348
C9:C10,1.371
C10:N11,1.358
N11:N12,1.304
C4-C13,1.552
C13-C14,1.527
C14-O15,1.431
O15-N16,1.425
N16-C4,1.466
N12:N8,1.341
C1-H17,1.089
C1-H18,1.085
C1-H19,1.090
C5-H20,1.091
C5-H21,1.088
C6-H22,1.090
S7-H23,1.339
C9-H24,1.074
C10-H25,1.074
C13-H26,1.089
C13-H27,1.087
C14-H28,1.093
C14-H29,1.087
N16-H30,1.021

angle,value (degrees)
C1-C2-O3,122.5
C1-C2-C4,118.9
O3-C2-C4,118.6
C2-C4-C5,108.6
C2-C4-C13,109.5
C2-C4-N16,109.7
C5-C4-C13,110.8
C5-C4-N16,113.0
C13-C4-N16,105.2
C4-C5-C6,115.7
C5-C6-S7,112.0
C5-C6-N8,111.6
S7-C6-N8,111.2
C6-N8-C9,129.1

CC(=O)[C@@]1(C[C@H](S)n2ccnn2)CCON1

bond,length (Å)
C1-C2,1.505
C2=O3,1.212
C2-C4,1.536
C4-C5,1.537
C5-C6,1.535
C6-S7,1.805
C6-N8,1.463
N8:C9,1.348
C9:C10,1.373
C10:N11,1.359
N11:N12,1.305
C4-C13,1.560
C13-C14,1.521
C14-O15,1.425
O15-N16,1.429
N16-C4,1.472
N12:N8,1.346
C1-H17,1.089
C1-H18,1.090
C1-H19,1.085
C5-H20,1.092
C5-H21,1.091
C6-H22,1.089
S7-H23,1.344
C9-H24,1.072
C10-H25,1.074
C13-H26,1.085
C13-H27,1.090
C14-H28,1.094
C14-H29,1.087
N16-H30,1.021

angle,value (degrees)
C1-C2-O3,121.6
C1-C2-C4,118.0
O3-C2-C4,120.4
C2-C4-C5,109.1
C2-C4-C13,106.9
C2-C4-N16,108.2
C5-C4-C13,114.6
C5-C4-N16,112.6
C13-C4-N16,105.1
C4-C5-C6,119.9
C5-C6-S7,115.6
C5-C6-N8,112.0
S7-C6-N8,112.8
C6-N8-C9,131.3

CC(=O)c1cocc1C(C)=O

bond,length (Å)
C1-C2,1.509
C2=O3,1.214
C2-C4,1.476
C4:C5,1.363
C5:O6,1.350
O6:C7,1.356
C7:C8,1.358
C8-C9,1.491
C9-C10,1.500
C9=O11,1.215
C8:C4,1.450
C1-H12,1.089
C1-H13,1.085
C1-H14,1.090
C5-H15,1.075
C7-H16,1.074
C10-H17,1.087
C10-H18,1.086
C10-H19,1.089

angle,value (degrees)
C1-C2-O3,121.2
C1-C2-C4,117.1
O3-C2-C4,121.7
C2-C4-C5,123.9
C2-C4-C8,130.4
C5-C4-C8,105.4
C4-C5-O6,111.3
C5-O6-C7,106.5
O6-C7-C8,111.5
C7-C8-C9,120.1
C7-C8-C4,105.2
C9-C8-C4,134.5
C8-C9-C10,119.9
C8-C9-O11,118.4

CCO[C@@H]1CN[C@@H]2C[C@H]3CNCC[C@@]321

bond,length (Å)
C1-C2,1.509
C2-O3,1.417
O3-C4,1.409
C4-C5,1.591
C5-N6,1.513
N6-C7,1.458
C7-C8,1.551
C8-C9,1.586
C9-C10,1.512
C10-N11,1.490
N11-C12,1.483
C12-C13,1.588
C13-C14,1.523
C14-C4,1.532
C14-C7,1.510
C14-C9,1.558
C1-H15,1.088
C1-H16,1.088
C1-H17,1.089
C2-H18,1.095
C2-H19,1.097
C4-H20,1.096
C5-H21,1.090
C5-H22,1.090
N6-H23,1.013
C7-H24,1.103
C8-H25,1.087
C8-H26,1.087
C9-H27,1.088
C10-H28,1.091
C10-H29,1.091
N11-H30,1.011
C12-H31,1.090
C12-H32,1.087
C13-H33,1.091
C13-H34,1.088

angle,value (degrees)
C1-C2-O3,108.0
C2-O3-C4,113.0
O3-C4-C5,112.6
O3-C4-C14,115.1
C5-C4-C14,97.4
C4-C5-N6,108.6
C5-N6-C7,97.8
N6-C7-C8,143.4
N6-C7-C14,104.8
C8-C7-C14,94.2
C7-C8-C9,84.9
C8-C9-C10,143.8
C8-C9-C14,91.0
C10-C9-C14,109.5